Computed electron affinities of radicals (isolated molecules, 298.15 K, ±0.02 eV):

radical	anion	electron affinity (eV)
N#CCOC(=O)[C](N)CO	N#CCOC(=O)[C-](N)CO	1.761
N#C[CH]OC(=O)C(N)CO	N#C[CH-]OC(=O)C(N)CO	2.022
N#CCOC(=O)C([NH])CO	N#CCOC(=O)C([NH-])CO	2.126
N#CCOC(=O)C(N)C[O]	N#CCOC(=O)C(N)C[O-]	2.714